Enthalpies of homolysis (computed, gas phase, 298.15 K, some bonds left out, from a machine-learned potential, ±0.4 kcal/mol)

**O=C(O)CSCCl**

bond: radicals formed, enthalpy of homolysis (kcal/mol)
C-O: O=[C]CSCCl + [OH], 108.2
C-C: O=[C]O + [CH2]SCCl, 85.0
C-S: [CH2]C(=O)O + [S]CCl, 69.9
C-S: O=C(O)C[S] + [CH2]Cl, 72.8
C-Cl: [CH2]SCC(=O)O + [Cl], 76.8
O-H: [O]C(=O)CSCCl + [H], 109.5
C-H: O=C(O)[CH]SCCl + [H], 87.9
C-H: O=C(O)CS[CH]Cl + [H], 94.4

**O=C(O)CSCO**

C-O: O=[C]CSCO + [OH], 108.6
C-C: O=[C]O + [CH2]SCO, 85.1
C-S: [CH2]C(=O)O + OC[S], 69.5
C-S: O=C(O)C[S] + [CH2]O, 74.1
C-O: [CH2]SCC(=O)O + [OH], 89.4
C-H: O=C(O)[CH]SCO + [H], 83.2
C-H: O=C(O)CS[CH]O + [H], 89.4
O-H: [O]CSCC(=O)O + [H], 106.0

**O=C(O)CSC[N+](=O)[O-]**

C-O: O=[C]CSC[N+](=O)[O-] + [OH], 108.5
C-C: O=[C]O + [CH2]SC[N+](=O)[O-], 85.8
C-S: [CH2]C(=O)O + O=[N+]([O-])C[S], 70.8
C-S: O=C(O)C[S] + [CH2][N+](=O)[O-], 73.9
O-H: [O]C(=O)CSC[N+](=O)[O-] + [H], 110.5
C-H: O=C(O)[CH]SC[N+](=O)[O-] + [H], 89.2
C-H: O=C(O)CS[CH][N+](=O)[O-] + [H], 91.7
C-N: [CH2]SCC(=O)O + O=[N+][O-], 52.9

**O=C(O)CSC[SiH3]**

C-O: O=[C]CSC[SiH3] + [OH], 107.5
C-C: O=[C]O + [CH2]SC[SiH3], 83.1
C-S: [CH2]C(=O)O + [SiH3]C[S], 65.5
C-S: O=C(O)C[S] + [CH2][SiH3], 72.1
C-Si: [CH2]SCC(=O)O + [SiH3], 78.9
C-H: O=C(O)[CH]SC[SiH3] + [H], 85.3
C-H: O=C(O)CS[CH][SiH3] + [H], 89.5
Si-H: O=C(O)CSC[SiH2] + [H], 92.2

**O=CCSCBr**

C-C: [CH]=O + [CH2]SCBr, 77.0
C-S: [CH2]C=O + [S]CBr, 68.3
C-S: O=CC[S] + [CH2]Br, 73.7
C-Br: [CH2]SCC=O + [Br], 62.9
C-H: O=[C]CSCBr + [H], 89.4
C-H: O=C[CH]SCBr + [H], 85.3
C-H: O=CCS[CH]Br + [H], 94.3

**O=CCSCC1CC1**

C-C: [CH]=O + [CH2]SCC1CC1, 77.5
C-S: [CH2]C=O + [S]CC1CC1, 68.1
C-S: O=CC[S] + [CH2]C1CC1, 73.6
C-C: [CH2]SCC=O + [CH]1CC1, 93.3
C-H: O=[C]CSCC1CC1 + [H], 90.6
C-H: O=C[CH]SCC1CC1 + [H], 83.9
C-H: O=CCS[CH]C1CC1 + [H], 93.9
C-H: O=CCSC[C]1CC1 + [H], 107.4
C-H: O=CCSCC1[CH]C1 + [H], 108.7